## Geometry (calculated, gas phase, Å, at the energy minimum)

### C=C(CO/C=C/CC#N)[S@@](C)=O, C8H11NO2S

Rotational constants (GHz): 1.690, 0.398, 0.362

23
C=C(CO/C=C/CC#N)[S@@](C)=O
N 0.6658 -2.7186 -4.2181
H -0.6760 0.5943 3.3240
H 2.3256 -2.5016 -1.5665
H -0.4668 -0.8147 1.2063
S 0.6647 1.6952 1.6792
C -0.5953 -1.1970 -1.3310
H 2.4352 -0.9381 -2.3410
C 1.7340 -1.7204 -2.0460
H 0.3831 1.8505 4.0071
O -1.5937 -0.7352 -0.5291
C -0.2982 1.6064 3.1959
H -2.1039 -0.1439 1.3102
H -0.4797 3.0331 -0.4886
C -1.1980 -0.1743 0.7069
H 1.1258 -0.7369 -0.1816
H -1.6947 1.7983 -1.1616
C 0.7145 -1.1694 -1.0846
C -0.6339 1.2150 0.5537
C 1.1490 -2.2817 -3.2633
C -0.9581 2.0662 -0.4167
H -1.1088 2.3313 3.1490
O 1.6165 0.5549 1.7356
H -1.0072 -1.6135 -2.2396

### C=C(CO/C=C/CC(=O)O)C(C)(C)C, C11H18O3

Rotational constants (GHz): 1.592, 0.239, 0.233

32
C=C(CO/C=C/CC(=O)O)C(C)(C)C
H 0.5993 -1.7549 -0.6688
H -3.5405 -2.3708 -2.2547
C 2.0274 2.1909 -0.2568
H 3.2550 2.2094 2.1719
H 2.7847 -2.0264 -0.4915
C 3.2379 1.2336 1.6853
O -5.7455 -1.6153 -1.0580
H -0.1350 -0.8712 0.6785
C 1.8653 -0.2623 0.1926
H -1.7566 0.5479 -2.1803
H -0.1680 1.3821 1.1705
C -3.4682 -1.4616 -1.6511
C -2.0845 -1.2562 -1.1288
H 0.6862 0.6298 2.5273
H 3.2730 0.4644 2.4568
H 2.1134 3.1761 0.2053
H -6.3376 -1.7384 -0.3055
C -1.3644 -0.1939 -1.4967
H 4.1399 1.1566 1.0790
C 0.7621 1.3786 1.7374
C 2.9119 -1.0692 -0.0042
C 0.5086 -0.7720 -0.2008
H -3.7791 -0.6439 -2.3015
C 1.9724 1.1147 0.8367
H 2.8952 2.0354 -0.8978
H 3.9111 -0.8113 0.3118
H 1.1346 2.1720 -0.8764
H 0.8681 2.3554 2.2102
O -4.2645 -1.7296 0.6184
C -4.4920 -1.6081 -0.5551
O -0.1076 0.1294 -1.1166
H -1.7025 -1.9914 -0.4370

### C=C(CO/C=C\CC(=O)O)C(C)(C)C, C11H18O3

Rotational constants (GHz): 1.052, 0.374, 0.329

32
C=C(CO/C=C\CC(=O)O)C(C)(C)C
H -3.1152 1.0539 -1.1442
H -2.8526 -1.9299 1.1965
O 0.7637 -1.4645 0.6271
C -0.4477 -2.0677 0.1692
O 2.1945 2.6906 2.0795
C -0.3751 -0.6382 -2.3796
O 3.9384 2.2765 0.7373
H -0.1890 -1.2087 2.4551
H -0.8239 -2.7498 0.9356
C -2.5162 0.5137 -1.8765
C 2.7626 0.3988 1.5432
H -0.8775 -1.4902 -2.8407
H 1.4458 0.3284 3.3310
H -3.5437 -0.5488 0.1953
C 2.8941 1.8985 1.5074
C -0.4611 1.1480 -0.6416
H -1.0308 1.5962 0.1722
H 3.6982 0.0123 1.9561
H 0.5962 -0.9649 -2.0092
H -2.2683 1.2131 -2.6752
C 0.6693 -0.9075 1.8662
C -1.5237 -1.0763 -0.1941
C 1.5810 -0.0567 2.3319
H -3.1243 -0.2875 -2.2974
H -0.2885 1.9112 -1.4026
H 2.7163 0.0354 0.5170
H -0.1538 -2.6574 -0.6964
H 0.5017 0.8332 -0.2469
C -2.7019 -1.1829 0.4282
H 3.9598 3.2408 0.7712
H -0.2016 0.1096 -3.1537
C -1.2267 -0.0292 -1.2618

### C=C(CO/C=C/CC(=O)O)C(N)=O, C8H11NO4

Rotational constants (GHz): 2.419, 0.257, 0.239

24
C=C(CO/C=C/CC(=O)O)C(N)=O
H 1.1101 2.3119 1.1190
C -0.7402 -3.8711 0.4771
C -0.2016 -2.7720 1.3573
H -0.8060 -2.7902 2.2683
N 0.7998 3.2471 0.9185
H -1.0221 1.1390 0.1864
H 0.0323 3.5707 -2.9311
C -0.1251 2.5856 -2.5172
O 0.3810 4.7015 -0.7649
C -0.2512 -1.4354 0.6926
C 0.0276 2.3852 -1.2078
H 1.1769 4.0046 1.4600
H 0.8110 -3.0378 1.6600
H -0.5968 0.3504 -1.3466
O 0.9441 0.5492 0.0138
C 0.8395 -0.6751 0.5935
C 0.4257 3.5576 -0.3543
H -1.2001 -1.1266 0.2810
C -0.2518 1.0527 -0.5859
H -0.9010 -5.7297 0.4140
O -1.3271 -3.7211 -0.5606
O -0.5070 -5.0856 1.0157
H 1.7965 -0.9900 0.9873
H -0.4141 1.7793 -3.1763

### C=C(CO/C=C/CC(=O)O)C1CCC1, C11H16O3

Rotational constants (GHz): 1.478, 0.227, 0.202

30
C=C(CO/C=C/CC(=O)O)C1CCC1
H -3.5900 0.7454 -1.1950
O 0.1452 0.2933 -1.7897
H -2.1648 -1.5341 0.9878
H -3.6634 0.7488 3.4442
H -3.3099 -0.9842 3.3145
O 6.0164 0.2900 -1.1518
H -2.0863 0.9556 -2.2573
C 4.7615 0.2138 -0.6581
H -0.9823 -0.2428 2.7462
C -2.5264 0.6152 -1.3329
H -0.0748 -1.2375 -0.4299
H 3.9820 0.0271 -2.6195
H 1.7209 0.5483 -3.0033
C -0.3066 -0.1704 -0.5333
H 4.1678 -1.4713 -1.7465
C 1.4697 0.1600 -2.0248
C 2.3969 -0.3652 -1.2210
H -1.6381 1.2660 2.0712
H 6.5544 0.6923 -0.4588
C -1.7829 0.0411 -0.3883
C 3.8270 -0.4370 -1.6453
O 4.4738 0.6039 0.4414
C -3.7644 -0.1221 1.3547
H 2.1538 -0.7363 -0.2370
H -4.0610 0.8595 0.9862
C -1.8298 0.2046 2.2313
H -4.5467 -0.8432 1.1299
C -2.3247 -0.4536 0.9136
H 0.2265 0.3565 0.2665
C -3.2438 -0.0240 2.8053

### C=C(CO/C=C\CC(=O)O)C1CCC1, C11H16O3

Rotational constants (GHz): 0.916, 0.472, 0.358

30
C=C(CO/C=C\CC(=O)O)C1CCC1
H 2.1860 0.4469 1.4079
H 0.8388 -2.9232 -0.4430
H -0.4153 -3.1875 0.7834
H -0.8517 -1.4875 2.2453
H 0.4134 1.3007 -3.1821
H -0.7239 2.3128 -2.2696
C 0.2234 0.6123 -1.1146
H -2.2452 0.3677 -1.9887
H 0.3669 -1.1908 -2.2988
C 1.3550 2.3481 1.8131
C -1.3241 0.1442 -2.5262
O 0.8082 -1.5304 0.9974
C -2.2184 -2.0480 -0.6248
C 1.6527 0.9306 2.2249
C -0.9242 -1.7313 -0.7075
H -2.9597 -1.5842 -1.2595
C -0.3214 1.3091 -2.3783
H -0.3116 0.9393 -0.2234
O 0.2810 2.8876 1.8309
C 0.4241 0.1657 2.5879
C -0.3808 -0.7131 -1.6574
H -1.5668 -0.2142 -3.5243
H -2.5650 -2.7941 0.0781
C 0.0786 -2.4335 0.1645
H 2.2077 3.8786 1.1721
C 0.0565 -0.9594 1.9784
H 2.3566 0.9861 3.0590
O 2.4778 2.9829 1.4099
H -0.2130 0.5446 3.3726
H 1.2944 0.6399 -0.9272